Distorted molecules, computed positions (Å) and forces (eV/Å, ±0.009). Atoms in the order of the SMILES, hydrogens last

**C=C[C@H](CN)S/C=C/COC**

Energy above the relaxed shape: 0.402 eV

atom x y z Fx Fy Fz
C1 -1.783 -0.565 -2.432 -1.207 -0.819 1.364
C2 -0.522 -0.378 -2.735 1.702 -0.671 -0.112
C3 0.662 -0.999 -1.993 -1.269 2.252 0.781
C4 0.301 -1.947 -0.865 1.363 0.668 -0.127
N5 1.546 -2.549 -0.361 -1.351 -0.905 -0.738
S6 1.688 0.464 -1.395 0.158 -0.685 -0.241
C7 0.580 1.189 -0.268 -0.109 -0.480 -0.820
C8 0.959 1.716 0.880 0.246 0.295 0.937
C9 -0.027 2.430 1.766 2.033 1.801 0.796
O10 -0.083 1.878 3.074 0.066 0.205 -0.502
C11 -0.703 0.616 3.054 -2.011 1.649 -0.710
H12 -2.565 -0.123 -3.004 -0.384 0.272 -0.313
H13 -2.104 -1.182 -1.569 0.293 0.451 -0.663
H14 -0.269 0.224 -3.598 0.124 0.057 0.032
H15 1.339 -1.442 -2.666 0.741 -0.749 -0.862
H16 -0.293 -2.704 -1.316 -0.667 -0.813 -0.100
H17 -0.259 -1.418 -0.092 -0.213 0.011 -0.037
H18 1.304 -3.189 0.378 0.146 -0.168 0.209
H19 2.102 -1.836 0.021 0.896 1.017 0.617
H20 -0.439 1.229 -0.616 -0.325 0.086 0.076
H21 2.013 1.629 1.204 -0.744 0.155 -0.061
H22 0.311 3.512 1.892 -0.192 -1.313 0.094
H23 -0.991 2.538 1.332 -1.048 -0.465 -0.534
H24 -0.812 0.321 4.047 0.003 -0.624 1.613
H25 -0.188 -0.096 2.491 1.032 -1.149 -0.893
H26 -1.741 0.705 2.631 0.720 -0.080 0.193

Bond to hydrogen, length, relaxed length, force on H away from its neighbour:
C1–H12 1.065 1.080 0.563
C1–H13 1.108 1.082 -0.852
C2–H14 1.082 1.084 0.035
C3–H15 1.052 1.092 1.343
C4–H16 1.063 1.091 0.994
C4–H17 1.091 1.097 0.088
N5–H18 1.007 1.010 0.225
N5–H19 0.982 1.013 1.486
C7–H20 1.078 1.086 0.286
C8–H21 1.106 1.085 -0.739
C9–H22 1.141 1.089 -1.292
C9–H23 1.063 1.097 1.121
C11–H24 1.042 1.086 1.714
C11–H25 1.044 1.093 1.775
C11–H26 1.124 1.096 -0.744

**[N-]=[N+]=N/C=C\C(F)(F)F**

Energy above the relaxed shape: 2.300 eV

atom x y z Fx Fy Fz
N1 -3.161 -0.413 1.926 -2.457 0.019 2.404
N2 -2.275 -0.236 1.280 -0.597 -0.647 0.085
N3 -1.497 -0.204 0.375 5.288 0.794 -1.524
C4 -0.052 -0.150 0.924 -6.382 -0.146 -2.203
C5 0.948 0.000 0.172 7.489 0.784 -2.613
C6 1.096 0.249 -1.336 -9.139 8.223 5.534
F7 1.656 1.430 -1.636 0.067 0.275 0.630
F8 -0.256 0.317 -1.875 1.468 0.566 0.772
F9 1.587 -0.576 -1.956 6.452 -9.506 -6.185
H10 -0.091 -0.302 1.913 0.579 -0.531 3.488
H11 2.070 -0.064 0.584 -2.767 0.168 -0.388

Bond to hydrogen, length, relaxed length, force on H away from its neighbour:
C4–H10 1.001 1.084 3.503
C5–H11 1.197 1.079 -2.736

**COc1ccc(CC(=N)OCCN)cc1**

Energy above the relaxed shape: 0.799 eV

atom x y z Fx Fy Fz
C1 -5.384 1.028 -1.258 0.312 0.941 -0.773
O2 -4.669 -0.053 -0.789 0.936 -1.626 1.136
C3 -3.400 0.123 -0.287 -1.930 4.897 -1.963
C4 -2.821 1.430 -0.343 2.430 -2.398 1.542
C5 -1.486 1.544 0.165 -1.655 -0.074 -0.839
C6 -0.811 0.439 0.667 0.628 -0.575 0.712
C7 0.611 0.588 1.160 0.134 -1.329 -0.998
C8 1.659 0.178 0.113 0.163 0.793 -0.156
N9 1.479 -0.199 -1.094 0.687 0.161 0.910
O10 2.903 0.383 0.635 -0.457 -0.256 -0.425
C11 4.007 0.069 -0.248 0.053 -0.088 0.814
C12 4.294 -1.419 -0.171 2.903 1.024 -0.407
N13 4.731 -1.763 1.201 3.118 -0.854 -3.505
C14 -1.445 -0.821 0.730 -0.456 2.015 -1.072
C15 -2.733 -0.905 0.207 0.586 -4.794 1.689
H16 -6.331 0.610 -1.539 -0.408 0.088 -0.391
H17 -5.549 1.828 -0.545 0.046 -0.038 0.525
H18 -4.853 1.491 -2.104 -0.402 -0.177 -0.065
H19 -3.295 2.281 -0.713 -0.796 0.999 -0.537
H20 -0.998 2.511 0.109 0.025 -0.110 0.112
H21 0.813 -0.057 2.008 -0.154 -0.090 0.304
H22 0.830 1.579 1.469 0.178 0.940 0.218
H23 0.494 -0.191 -1.270 -0.700 -0.158 -0.216
H24 4.850 0.649 0.142 -0.196 -0.240 0.035
H25 3.777 0.406 -1.242 -0.182 -0.057 -0.416
H26 5.178 -1.593 -0.890 -1.265 0.068 1.071
H27 3.468 -1.958 -0.533 -1.159 -0.789 -0.415
H28 4.900 -2.757 1.236 0.247 -0.138 -0.018
H29 4.018 -1.625 1.782 -3.622 0.965 3.018
H30 -0.942 -1.689 1.075 0.328 -0.495 0.367
H31 -3.256 -1.911 0.269 0.612 1.396 -0.256

Bond to hydrogen, length, relaxed length, force on H away from its neighbour:
C1–H16 1.073 1.085 0.428
C1–H17 1.084 1.092 0.310
C1–H18 1.101 1.090 -0.218
C4–H19 1.042 1.078 1.369
C5–H20 1.085 1.082 -0.093
C7–H21 1.084 1.092 0.263
C7–H22 1.061 1.092 0.978
N9–H23 1.001 1.016 0.726
C11–H24 1.095 1.087 -0.266
C11–H25 1.074 1.088 0.406
C12–H26 1.153 1.092 -1.648
C12–H27 1.051 1.092 1.459
N13–H28 1.009 1.011 0.177
N13–H29 0.930 1.011 4.805
C14–H30 1.061 1.083 0.680
C15–H31 1.136 1.081 -1.533

**CC(C)[C@H](CO)OP(=O)(O)O**

Energy above the relaxed shape: 2.031 eV

atom x y z Fx Fy Fz
C1 -1.534 -1.940 -0.354 2.684 -0.244 -2.013
C2 -1.328 -0.479 -0.849 -1.154 -0.172 3.652
C3 -0.757 -0.435 -2.146 -0.100 4.485 -4.247
C4 -0.415 0.224 0.166 -1.169 2.209 1.336
C5 -0.314 1.772 -0.075 0.206 -0.373 -0.408
O6 0.453 2.514 0.865 0.461 -0.762 0.408
O7 0.927 -0.314 0.230 -3.813 -0.495 -4.002
P8 1.750 -0.038 1.422 10.181 -2.808 -3.385
O9 1.115 0.184 2.601 -4.748 1.871 7.697
O10 2.709 -1.390 1.460 -0.162 3.375 -2.579
O11 2.918 1.006 1.024 -2.296 0.681 -0.249
H12 -2.187 -2.478 -1.046 -0.095 0.033 0.366
H13 -0.491 -2.462 -0.414 -1.769 0.781 0.115
H14 -1.834 -1.978 0.652 -0.704 -0.115 1.153
H15 -2.335 0.057 -0.776 1.309 -0.567 -0.186
H16 -0.705 0.712 -2.642 -0.339 -2.699 1.462
H17 0.235 -0.720 -2.252 1.835 -0.951 0.305
H18 -1.328 -0.944 -2.869 -0.731 -0.856 -0.866
H19 -0.940 0.168 1.173 1.016 -0.432 -0.858
H20 0.138 2.007 -1.033 -0.018 -0.180 -0.140
H21 -1.291 2.209 -0.037 -0.904 -0.157 -0.315
H22 0.209 2.194 1.742 0.076 0.179 0.123
H23 2.466 -1.927 2.152 -0.841 -1.799 2.433
H24 2.389 1.846 0.856 1.072 -1.003 0.201

Bond to hydrogen, length, relaxed length, force on H away from its neighbour:
C1–H12 1.093 1.089 -0.191
C1–H13 1.168 1.090 -1.935
C1–H14 1.050 1.090 1.309
C2–H15 1.143 1.094 -1.431
C3–H16 1.251 1.090 -3.069
C3–H17 1.038 1.089 1.984
C3–H18 1.053 1.088 1.405
C4–H19 1.137 1.093 -1.208
C5–H20 1.085 1.087 0.077
C5–H21 1.071 1.095 0.749
O6–H22 0.965 0.965 0.033
O10–H23 0.909 0.960 3.140
O11–H24 1.007 0.971 -1.434

**C[S@](=O)CC(=N)CC(=O)O**

Energy above the relaxed shape: 0.714 eV

atom x y z Fx Fy Fz
C1 -1.439 1.760 -0.605 2.761 0.254 -1.312
S2 -0.760 0.572 -1.886 0.246 1.018 1.469
O3 -1.386 -0.719 -1.497 0.107 -0.688 -0.207
C4 1.042 0.545 -1.292 -2.364 -1.466 1.769
C5 1.093 0.099 0.184 0.488 -0.151 -1.340
N6 1.388 1.007 1.023 -0.370 -0.955 2.375
C7 0.900 -1.384 0.498 -3.615 1.215 -1.662
C8 -0.151 -1.525 1.600 -1.643 0.063 -1.909
O9 0.119 -1.618 2.752 -0.028 -0.007 0.702
O10 -1.463 -1.473 1.120 1.981 -0.073 0.442
H11 -2.450 1.859 -0.918 -0.835 0.209 0.204
H12 -0.820 2.689 -0.780 -0.969 -0.728 0.373
H13 -1.233 1.354 0.389 -0.400 0.052 -0.258
H14 1.481 -0.142 -1.970 0.672 -0.539 -0.542
H15 1.412 1.515 -1.316 0.686 1.714 -0.485
H16 1.369 0.581 2.032 0.150 0.924 -2.097
H17 0.614 -1.950 -0.415 0.000 0.481 0.608
H18 1.762 -1.760 0.831 3.412 -1.390 1.441
H19 -1.409 -1.348 0.139 -0.278 0.067 0.426

Bond to hydrogen, length, relaxed length, force on H away from its neighbour:
C1–H11 1.063 1.087 0.754
C1–H12 1.130 1.087 -1.187
C1–H13 1.093 1.088 -0.329
C4–H14 1.060 1.090 0.974
C4–H15 1.038 1.089 1.857
N6–H16 1.095 1.022 -2.294
C7–H17 1.112 1.088 -0.744
C7–H18 0.998 1.088 3.953
O10–H19 0.990 0.985 -0.429

**C#CCC/C(=N\CCC(C)=O)OC**

Energy above the relaxed shape: 0.540 eV

atom x y z Fx Fy Fz
C1 -0.508 -0.159 -2.828 0.001 0.032 -0.013
C2 -0.647 -1.222 -2.278 -0.007 -0.045 0.021
C3 -0.752 -2.468 -1.521 0.021 0.023 0.001
C4 0.152 -2.440 -0.278 -0.009 0.004 0.020
C5 -0.237 -1.324 0.651 0.027 0.003 -0.016
N6 0.360 -0.236 0.902 -0.021 0.011 0.020
C7 1.616 0.064 0.227 -0.001 0.036 0.006
C8 1.911 1.557 0.348 -0.031 -0.009 0.015
C9 0.861 2.355 -0.402 0.024 -0.007 0.014
C10 -0.182 3.058 0.418 0.003 -0.009 0.024
O11 0.868 2.392 -1.615 -0.007 0.003 -0.020
O12 -1.416 -1.616 1.244 -0.197 0.016 0.129
C13 -1.945 -0.607 2.098 -2.975 -1.404 1.129
H14 -0.367 0.792 -3.280 0.002 0.001 -0.002
H15 -1.784 -2.625 -1.211 -0.013 -0.002 0.003
H16 -0.468 -3.310 -2.151 0.001 -0.008 -0.010
H17 1.191 -2.333 -0.577 -0.017 -0.001 0.005
H18 0.043 -3.382 0.261 0.003 0.004 -0.003
H19 2.430 -0.493 0.696 0.011 -0.011 0.008
H20 1.585 -0.195 -0.832 -0.005 -0.004 -0.009
H21 1.932 1.839 1.400 0.005 -0.004 -0.006
H22 2.878 1.768 -0.106 0.014 0.006 -0.009
H23 0.296 3.830 1.025 -0.001 -0.005 -0.002
H24 -0.630 2.339 1.104 0.003 0.010 -0.011
H25 -0.933 3.505 -0.225 -0.010 0.006 -0.008
H26 -3.068 -1.086 2.549 3.510 1.518 -1.399
H27 -2.116 0.312 1.540 -0.188 -0.066 0.024
H28 -1.258 -0.398 2.915 -0.142 -0.098 0.093

Bond to hydrogen, length, relaxed length, force on H away from its neighbour:
C1–H14 1.062 1.062 0.002
C3–H15 1.089 1.089 0.013
C3–H16 1.089 1.089 0.012
C4–H17 1.086 1.086 -0.018
C4–H18 1.091 1.091 -0.005
C7–H19 1.092 1.092 0.017
C7–H20 1.091 1.091 0.010
C8–H21 1.089 1.089 -0.007
C8–H22 1.089 1.089 0.017
C10–H23 1.092 1.092 -0.005
C10–H24 1.090 1.090 -0.015
C10–H25 1.085 1.085 0.014
C13–H26 1.302 1.084 -4.072
C13–H27 1.089 1.089 -0.038
C13–H28 1.088 1.088 -0.039

**CC/C=C\C=N/Oc1ccccc1**

Energy above the relaxed shape: 6.570 eV

atom x y z Fx Fy Fz
C1 3.798 -2.231 -2.226 6.211 1.492 -3.677
C2 3.055 -0.975 -2.622 -1.662 -1.102 3.065
C3 2.938 -0.177 -1.260 -14.272 -5.263 -5.252
C4 1.727 0.052 -0.593 1.691 -10.285 -14.137
C5 0.381 -0.437 -1.113 2.392 1.382 1.547
N6 -0.733 -0.091 -0.595 -1.465 -1.182 -0.714
O7 -0.606 0.577 0.577 2.042 0.902 0.134
C8 -1.724 0.920 1.224 -2.094 -1.054 0.774
C9 -1.607 1.736 2.308 -10.803 -4.276 -1.966
C10 -2.807 1.974 3.094 6.248 3.045 0.851
C11 -3.930 1.442 2.842 -7.006 -0.430 1.141
C12 -3.948 0.578 1.798 -9.886 -2.975 0.095
C13 -3.004 0.277 1.018 6.992 -2.941 -6.425
H14 4.884 -1.969 -1.749 -2.495 -0.558 -0.927
H15 3.370 -2.921 -1.628 -1.901 -1.783 2.016
H16 4.096 -2.758 -3.222 -0.459 0.520 1.694
H17 3.561 -0.391 -3.361 0.240 0.168 -0.419
H18 2.097 -1.444 -3.008 0.710 1.544 0.309
H19 3.680 0.193 -0.962 11.013 5.373 4.442
H20 1.665 0.580 0.081 -0.678 9.199 12.355
H21 0.313 -1.085 -1.942 -0.156 -0.306 -0.891
H22 -0.832 2.121 2.535 9.918 4.973 2.890
H23 -2.790 2.702 3.872 0.595 0.437 0.553
H24 -4.926 1.760 3.411 2.385 -0.974 -1.257
H25 -5.038 -0.019 1.475 2.967 1.836 1.301
H26 -2.984 -0.538 0.113 -0.525 2.257 2.496

Bond to hydrogen, length, relaxed length, force on H away from its neighbour:
C1–H14 1.215 1.089 -2.715
C1–H15 1.008 1.089 3.222
C1–H16 1.166 1.090 -1.800
C2–H17 1.069 1.092 0.495
C2–H18 1.134 1.088 -1.343
C3–H19 0.881 1.086 13.034
C4–H20 0.858 1.078 15.408
C5–H21 1.054 1.081 0.899
C9–H22 0.895 1.081 11.465
C10–H23 1.066 1.081 0.712
C11–H24 1.190 1.080 -2.857
C12–H25 1.284 1.081 -3.699
C13–H26 1.218 1.077 -3.373

**CC(=O)Nc1ccc([N+](=O)[O-])cc1**

Energy above the relaxed shape: 3.573 eV

atom x y z Fx Fy Fz
C1 -3.555 1.357 1.039 -0.440 -0.339 -6.918
C2 -2.202 1.362 0.304 -1.663 3.424 3.804
O3 -1.811 2.506 0.131 1.526 -0.133 -1.782
N4 -1.515 0.247 0.441 1.322 -6.879 -0.022
C5 -0.078 -0.147 0.079 -4.546 6.853 0.903
C6 0.284 -1.369 0.189 -0.434 -6.890 1.173
C7 1.558 -1.874 -0.118 -0.778 4.525 -0.918
C8 2.288 -0.777 -0.596 1.954 -3.223 -0.273
N9 3.688 -1.238 -0.963 -0.507 0.521 0.428
O10 4.511 -0.392 -1.313 -0.461 -0.829 0.075
O11 3.882 -2.448 -0.794 0.781 1.178 -0.613
C12 1.861 0.557 -0.758 11.078 -3.618 -2.994
C13 0.793 0.912 -0.295 -9.754 1.357 2.420
H14 -4.104 2.230 0.647 0.088 -0.671 0.189
H15 -4.000 0.436 0.760 -1.324 -0.795 -0.267
H16 -3.554 1.374 2.007 0.904 0.334 5.624
H17 -2.152 -0.694 0.721 2.396 3.619 -1.103
H18 -0.459 -2.120 0.502 0.167 0.450 -0.083
H19 1.859 -2.881 -0.130 0.282 -0.685 0.236
H20 2.623 1.206 -1.145 0.066 0.338 -0.281
H21 0.400 1.857 -0.498 -0.655 1.463 0.402

Bond to hydrogen, length, relaxed length, force on H away from its neighbour:
C1–H14 1.103 1.084 -0.642
C1–H15 1.060 1.089 1.317
C1–H16 0.968 1.089 5.630
N4–H17 1.170 1.005 -4.478
C6–H18 1.102 1.082 -0.443
C7–H19 1.051 1.078 0.734
C12–H20 1.073 1.078 0.353
C13–H21 1.043 1.075 1.494